# Reaction thermochemistry, calculated (gas phase, 298.15 K, machine-learned potential, ±4 kJ/mol)

reaction: type; reaction enthalpy (kJ/mol); ΔG (kJ/mol); log10 K
CC(C)(C)c1cc(C#CC2OCCC2O)no1 + hydrogen ([H][H]) = CC(C)(C)c1cc(C=CC2OCCC2O)no1: hydrogenation of the C#C bond to C=C; -186.4; -148.3; 26.0
CC(C)(C)c1cc(C#CC2OCCC2O)no1 + methane (C) = C#Cc1cc(C(C)(C)C)on1 + CC1OCCC1O: exchange of groups with methane; 19.1; 8.6; -1.5
CC(C)(C)c1cc(C#CC2OCCC2O)no1 + methane (C) = ethane (CC) + CC(C)c1cc(C#CC2OCCC2O)no1: exchange of groups with methane; 21.4; 15.2; -2.7
CC(C)(C)c1cc(C#CC2OCCC2O)no1 = CC(C)(C)c1cc(C#CC2C=CCO2)no1 + water (O): loss of water; 49.5; -0.2; 0.0